**Tautomeric equilibria, calculated (gas phase, 298.15 K, from a machine-learned potential, ±0.5 kcal/mol)**

tautomer A               tautomer B             ΔH (A to B) (kcal/mol)  ΔG (A to B) (kcal/mol)
CSC(N)=C(O)NCBr          CSC(N)C(=O)NCBr        -15.6                   -15.6
CSC(=N)C(O)NCBr          CSC(N)C(=O)NCBr        -16.8                   -16.9
CSC(N)C(O)=NCBr          CSC(N)C(=O)NCBr        -14.8                   -14.8
CCc1csc(=NC(C)=O)[nH]1   CCc1csc(NC(C)=O)n1     -5.9                    -6.3
CCc1csc(N=C(C)O)n1       CCc1csc(NC(C)=O)n1     -4.3                    -5.1
C=C(O)N=c1[nH]c(CC)cs1   CCc1csc(NC(C)=O)n1     -31.1                   -31.8
C=C(O)Nc1nc(CC)cs1       CCc1csc(NC(C)=O)n1     -22.4                   -23.0
C=C(O)NC1CC(CO)CCC1=O    CC(=O)NC1CC(CO)CCC1=O  -25.7                   -26.5
CC(O)=NC1CC(CO)CC=C1O    CC(=O)NC1CC(CO)CCC1=O  -24.4                   -25.5
CC(=O)NC1=C(O)CCC(CO)C1  CC(=O)NC1CC(CO)CCC1=O  -6.9                    -7.7
C=C(O)NC1=C(O)CCC(CO)C1  CC(=O)NC1CC(CO)CCC1=O  -33.5                   -34.3